Reaction enthalpies from bond strengths, computed (gas phase, 298.15 K, bond dissociation enthalpies in kJ/mol, from a machine-learned potential, ±2 kJ/mol):

N#Cc1c[nH]c2ccccc12 + ClCl -> N#Cc1c[nH]c2cc(Cl)ccc12 + Cl: ΔH -120 kJ/mol
  broken: C-H in N#Cc1c[nH]c2ccccc12 474, Cl-Cl in ClCl 242
  formed: C-Cl in N#Cc1c[nH]c2cc(Cl)ccc12 405, H-Cl in Cl 431

O=C(O)c1ccc(S)cn1 + ClCl -> Sc1ccc(Cl)nc1 + O=C(O)Cl: ΔH -67 kJ/mol
  broken: C-C in O=C(O)c1ccc(S)cn1 433, Cl-Cl in ClCl 242
  formed: C-Cl in Sc1ccc(Cl)nc1 390, C-Cl in O=C(O)Cl 352